**Computed bonds broken and formed (isolated molecules, 298.15 K, bond dissociation enthalpies in kcal/mol, machine-learned potential, ±0.6 kcal/mol)**

COC(=O)c1cccc2cc(OC)[nH]c12 + hydrogen chloride (Cl) -> chloromethane (CCl) + COC(=O)c1cccc2cc(O)[nH]c12; broken C-O in COC(=O)c1cccc2cc(OC)[nH]c12 50.0, Cl-H in hydrogen chloride (Cl) 103.0; formed C-Cl in chloromethane (CCl) 83.6, O-H in COC(=O)c1cccc2cc(O)[nH]c12 71.1; ΔH 153.0 - 154.7 = -1.7 kcal/mol

Cc1cc(OC(F)(F)F)sc1[Si](C)(C)C + hydrogen ([H][H]) -> C[Si](C)(C)c1ccc(OC(F)(F)F)s1 + methane (C); broken C-C in Cc1cc(OC(F)(F)F)sc1[Si](C)(C)C 104.6, H-H in hydrogen ([H][H]) 104.1; formed C-H in C[Si](C)(C)c1ccc(OC(F)(F)F)s1 113.3, C-H in methane (C) 104.7; ΔH 208.7 - 218.0 = -9.3 kcal/mol